Enthalpies of isomers (calculated, gas phase, 298.15 K)

**C17H17NOS (±4 kJ/mol)**

isomer: ΔH relative to the lowest isomer listed (kJ/mol)
- O=C(Cc1cccc2ccncc12)[C@@]12CC[C@@H]1CCS2: 54.2
- CC(C)(C)c1ncc(Sc2ccc3ccccc3c2)o1: 0.0

**C3H4BrN (±0.6 kJ/mol)**

- C=C/C=N\Br: 4.0
- C=C/C=N/Br: 0.0

**C3H4N6O2 (±0.9 kJ/mol)**

- NC(=O)O/N=C\n1ncnn1: 11.3
- NC(=O)O/N=C/n1ncnn1: 0.0

**C8H9NO2 (±0.9 kJ/mol)**

- O[C@@H]1N[C@@H]1Oc1ccccc1: 0.5
- O[C@@H]1N[C@H]1Oc1ccccc1: 0.0

**C3H8N2O2 (±1.4 kJ/mol)**

- CN(C)C[N+](=O)[O-]: 328.3
- NC[C@@H](CO)N=O: 281.4
- C[C@@H](CN)[N+](=O)[O-]: 276.0
- NCC(=O)NCO: 0.0

**C11H16N2 (±2 kJ/mol)**

- C/N=C(/CN(C)C)c1ccccc1: 54.4
- C/N=C(\CC(C)C)c1ccncc1: 0.0